Conformers (computed, isolated molecules, atoms numbered as in the SMILES, hydrogens last, machine-learned potential, ±0.004 eV):

**CS(=O)(=O)[C@@H]1CC(=O)N(C(F)(F)F)C1**

conformer: shape | energy above the lowest (eV)
- 1: C1-S2-C5-C6 58°; C7-N9-C10-F11 65° | 0.000
- 2: C1-S2-C5-C6 -67°; C7-N9-C10-F11 58° | 0.009
- 3: C1-S2-C5-C6 180°; C7-N9-C10-F11 -63° | 0.028
- 4: C1-S2-C5-C6 -70°; C7-N9-C10-F11 66° | 0.062
- 5: C1-S2-C5-C6 55°; C7-N9-C10-F11 176° | 0.085

**CC(=O)OCC(=O)OC(=O)CCN**

- 1: C1-C2-O4-C5 -175°; C2-O4-C5-C6 70°; O4-C5-C6-O7 10°; C5-C6-O8-C9 177°; C6-O8-C9-O10 109° | 0.000
- 2: C1-C2-O4-C5 -175°; C2-O4-C5-C6 72°; O4-C5-C6-O7 8°; C5-C6-O8-C9 -153°; C6-O8-C9-O10 31° | 0.011
- 3: C1-C2-O4-C5 178°; C2-O4-C5-C6 -61°; O4-C5-C6-O7 160°; C5-C6-O8-C9 162°; C6-O8-C9-O10 146° | 0.011
- 4: C1-C2-O4-C5 179°; C2-O4-C5-C6 -60°; O4-C5-C6-O7 160°; C5-C6-O8-C9 159°; C6-O8-C9-O10 154° | 0.029
- 5: C1-C2-O4-C5 -178°; C2-O4-C5-C6 68°; O4-C5-C6-O7 14°; C5-C6-O8-C9 172°; C6-O8-C9-O10 127° | 0.064

**NC(=O)/C=C\OCCCO**

- 1: H11-N1-C2-O3 9°; N1-C2-C4-C5 2°; C4-C5-O6-C7 -157°; C5-O6-C7-C8 72°; O6-C7-C8-C9 55° | 0.000
- 2: H11-N1-C2-O3 -7°; N1-C2-C4-C5 -165°; C4-C5-O6-C7 -160°; C5-O6-C7-C8 81°; O6-C7-C8-C9 52°; hydrogen bond O10-H···O3 1.92 Å | 0.018
- 3: H11-N1-C2-O3 11°; N1-C2-C4-C5 -7°; C4-C5-O6-C7 -177°; C5-O6-C7-C8 175°; O6-C7-C8-C9 -61° | 0.019
- 4: H11-N1-C2-O3 178°; N1-C2-C4-C5 2°; C4-C5-O6-C7 173°; C5-O6-C7-C8 173°; O6-C7-C8-C9 177° | 0.050
- 5: H11-N1-C2-O3 170°; N1-C2-C4-C5 0°; C4-C5-O6-C7 -173°; C5-O6-C7-C8 178°; O6-C7-C8-C9 -56° | 0.055

**C=CCC/C(=N\CC(=O)OC)OC**

- 1: C1-C2-C3-C4 114°; C2-C3-C4-C5 62°; C3-C4-C5-N6 -102°; C5-N6-C7-C8 117°; N6-C7-C8-O9 -19° | 0.000
- 2: C1-C2-C3-C4 2°; C2-C3-C4-C5 66°; C3-C4-C5-N6 -142°; C5-N6-C7-C8 -74°; N6-C7-C8-O9 19° | 0.009
- 3: C1-C2-C3-C4 -1°; C2-C3-C4-C5 -180°; C3-C4-C5-N6 94°; C5-N6-C7-C8 80°; N6-C7-C8-O9 -23° | 0.012
- 4: C1-C2-C3-C4 118°; C2-C3-C4-C5 179°; C3-C4-C5-N6 -92°; C5-N6-C7-C8 -81°; N6-C7-C8-O9 23° | 0.015
- 5: C1-C2-C3-C4 -122°; C2-C3-C4-C5 59°; C3-C4-C5-N6 84°; C5-N6-C7-C8 82°; N6-C7-C8-O9 -24° | 0.024

**C[Si](C)(C)[P@@H]CCl**

- 1: C1-Si2-P5-C6 -149°; Si2-P5-C6-Cl7 -71° | 0.000
- 2: C1-Si2-P5-C6 -49°; Si2-P5-C6-Cl7 174° | 0.033

**OB(O)[C@@H]1CCCN[C@@H](O)[C@H]1O**

- 1: H13-O1-B2-O3 0°; O1-B2-O3-H14 1°; O1-B2-C4-C5 -66°; N8-C9-O10-H24 167°; C9-C11-O12-H26 -172°; hydrogen bond O10-H···O12 2.06 Å; hydrogen bond O12-H···O3 2.02 Å | 0.000
- 2: H13-O1-B2-O3 178°; O1-B2-O3-H14 -1°; O1-B2-C4-C5 -100°; N8-C9-O10-H24 167°; C9-C11-O12-H26 -77°; hydrogen bond O10-H···O12 2.28 Å | 0.008
- 3: H13-O1-B2-O3 175°; O1-B2-O3-H14 174°; O1-B2-C4-C5 38°; N8-C9-O10-H24 162°; C9-C11-O12-H26 -77°; hydrogen bond O10-H···O12 2.11 Å | 0.074
- 4: H13-O1-B2-O3 -2°; O1-B2-O3-H14 1°; O1-B2-C4-C5 66°; N8-C9-O10-H24 157°; C9-C11-O12-H26 -78°; hydrogen bond O10-H···O12 2.09 Å | 0.077
- 5: H13-O1-B2-O3 5°; O1-B2-O3-H14 -6°; O1-B2-C4-C5 -131°; N8-C9-O10-H24 -58°; C9-C11-O12-H26 41°; hydrogen bond O12-H···O10 2.05 Å | 0.114